# Computed enthalpies of isomers of C11H14N4OS (isolated molecules, 298.15 K, ±0.03 eV)

{"isomer": "OCCN(Cc1ccsc1)Nc1cccnn1", "delta_h_relative_to_the_lowest_isomer_listed_ev": 2.445}
{"isomer": "c1snnc1CC[C@H]1CCCCc2nnoc21", "delta_h_relative_to_the_lowest_isomer_listed_ev": 2.228}
{"isomer": "CN(C)[C@H](Sc1ccoc1)c1nnccc1N", "delta_h_relative_to_the_lowest_isomer_listed_ev": 2.125}
{"isomer": "O[C@H]1CSC[C@H](Nc2cccc3n[nH]nc23)C1", "delta_h_relative_to_the_lowest_isomer_listed_ev": 0.646}
{"isomer": "Nc1ccc(CCc2nnsn2)cc1CCO", "delta_h_relative_to_the_lowest_isomer_listed_ev": 0.455}
{"isomer": "CC[C@H](C)c1[nH]ccc1C(=O)Nc1nncs1", "delta_h_relative_to_the_lowest_isomer_listed_ev": 0.000}